# Computed reaction energies (gas phase, 298.15 K, ±1.7 to 4 kJ/mol)

reaction: reaction enthalpy (kJ/mol), ΔG (kJ/mol)
CC(F)C=O + chlorine (ClCl) ⇌ CC(F)(Cl)C=O + hydrogen chloride (Cl): -128, -123
CC(F)C=O + hydrogen ([H][H]) ⇌ CC(F)CO: -89, -50
COC(C)(OC)c1ccc(N)cc1 + nitric acid (O[N+](=O)[O-]) ⇌ COC(C)(OC)c1ccc(N)cc1[N+](=O)[O-] + water (O): -111, -103
COC(C)(OC)c1ccc(N)cc1 + chlorine (ClCl) ⇌ COC(C)(OC)c1ccc(N)cc1Cl + hydrogen chloride (Cl): -113, -110
CCc1cccc(S)c1 + methane (C) ⇌ ethane (CC) + Cc1cccc(S)c1: 11, 6
CCc1cccc(S)c1 + nitric acid (O[N+](=O)[O-]) ⇌ CCc1ccc([N+](=O)[O-])c(S)c1 + water (O): -117, -108
COc1ccc(CCN)cc1 + nitric acid (O[N+](=O)[O-]) ⇌ COc1ccc(CCN)cc1[N+](=O)[O-] + water (O): -106, -100
COc1ccc(CCN)cc1 + chlorine (ClCl) ⇌ NCCc1ccc(OCCl)cc1 + hydrogen chloride (Cl): -125, -122
CC(C)(C)C1CSCS1 + chlorine (ClCl) ⇌ CC(C)(C)C1SCSC1Cl + hydrogen chloride (Cl): -118, -114
CC(C)(C)C1CSCS1 + methane (C) ⇌ isobutane (CC(C)C) + CC1CSCS1: 17, 8
CCc1cocc1O + methane (C) ⇌ ethane (CC) + Cc1cocc1O: 10, 6
CCc1cocc1O + chlorine (ClCl) ⇌ Oc1cocc1CCCl + hydrogen chloride (Cl): -125, -120
OCCc1ccc(C(F)(F)F)cc1 + methane (C) ⇌ ethanol (CCO) + Cc1ccc(C(F)(F)F)cc1: 14, 1
OCCc1ccc(C(F)(F)F)cc1 + chlorine (ClCl) ⇌ OC(Cl)Cc1ccc(C(F)(F)F)cc1 + hydrogen chloride (Cl): -142, -137
CC(C)(CC#N)Cc1ccccc1 + methane (C) ⇌ CC(C)(C)CC#N + toluene (Cc1ccccc1): 15, 0
CC(C)(CC#N)Cc1ccccc1 + nitric acid (O[N+](=O)[O-]) ⇌ CC(C)(CC#N)Cc1cccc([N+](=O)[O-])c1 + water (O): -128, -122
Fc1ccnnc1 + nitric acid (O[N+](=O)[O-]) ⇌ O=[N+]([O-])c1cnncc1F + water (O): -79, -74
Fc1ccnnc1 + nitric acid (O[N+](=O)[O-]) ⇌ O=[N+]([O-])c1cc(F)cnn1 + water (O): -100, -95
CCC1CCC(O)(Cl)C1 + water (O) ⇌ CCC1CCC(O)(O)C1 + hydrogen chloride (Cl): 0, 2
CCC1CCC(O)(Cl)C1 ⇌ CCC1CC=C(Cl)C1 + water (O): 56, 7